## Computed geometry and vibrations (isolated molecules, Å, at the energy minimum)

### CCC[C@H](O)[C@H](O)[Si](C)(C)C, C8H20O2Si

31
C8H20O2Si
C 0.038 -3.849 -1.209
C -0.988 -2.745 -1.007
C -0.410 -1.558 -0.249
C -1.411 -0.436 -0.069
O -1.685 0.110 -1.351
C -0.945 0.653 0.887
O -2.043 1.596 0.897
Si 0.701 1.541 0.516
C 0.860 2.063 -1.264
C 0.695 3.066 1.609
C 2.144 0.470 1.034
H -0.389 -4.699 -1.740
H 0.418 -4.209 -0.252
H 0.889 -3.488 -1.787
H -1.848 -3.134 -0.455
H -1.364 -2.398 -1.970
H 0.455 -1.170 -0.794
H -0.056 -1.883 0.734
H -2.340 -0.849 0.348
H -2.242 0.880 -1.197
H -0.863 0.191 1.882
H -1.779 2.375 1.390
H 0.023 2.697 -1.559
H 1.781 2.630 -1.413
H 0.867 1.203 -1.932
H 0.562 2.812 2.662
H -0.079 3.784 1.328
H 1.651 3.586 1.519
H 3.063 1.058 1.026
H 2.288 -0.381 0.370
H 2.007 0.085 2.046

Frequencies (harmonic, cm-1): 29, 64, 82, 99, 128, 134, 147, 163, 171, 180, 197, 211, 222, 248, 252, 269, 287, 305, 349, 406, 452, 520, 593, 660, 672, 680, 696, 711, 752, 766, 796, 858, 863, 865, 877, 914, 949, 1018, 1041, 1062, 1100, 1128, 1153, 1224, 1254, 1267, 1288, 1292, 1298, 1311, 1316, 1341, 1354, 1385, 1404, 1417, 1454, 1456, 1458, 1462, 1468, 1474, 1477, 1483, 1502, 1508, 1516, 2959, 2975, 3020, 3021, 3030, 3031, 3031, 3035, 3066, 3087, 3099, 3104, 3106, 3109, 3111, 3114, 3125, 3130, 3806, 3847
Zero-point energy: 713.5 kJ/mol
Entropy at 298.15 K (vibrations below 60 cm^-1 counted as 60): 530.2 J/(mol K)
Rotational constants (GHz): 1.330, 0.550, 0.476

### CP(C)/C=C\C=N/C#N, C6H9N2P

18
C6H9N2P
C -0.478 2.279 1.052
P 0.042 1.283 -0.402
C -1.427 1.547 -1.473
C -0.428 -0.357 0.251
C 0.360 -1.447 0.285
C 1.726 -1.459 -0.211
N 2.525 -2.471 -0.199
C 2.081 -3.633 0.314
N 1.793 -4.677 0.736
H -1.484 2.021 1.385
H 0.222 2.124 1.872
H -0.455 3.334 0.780
H -1.429 2.581 -1.816
H -1.365 0.900 -2.346
H -2.360 1.349 -0.943
H -1.436 -0.454 0.650
H -0.012 -2.378 0.698
H 2.124 -0.544 -0.634

Frequencies (harmonic, cm-1): 21, 57, 105, 146, 170, 203, 214, 226, 281, 289, 379, 402, 560, 592, 688, 721, 727, 735, 771, 835, 894, 925, 950, 972, 993, 1021, 1096, 1245, 1319, 1332, 1364, 1410, 1466, 1467, 1477, 1482, 1601, 1654, 2239, 3028, 3031, 3108, 3118, 3118, 3134, 3135, 3162, 3173
Zero-point energy: 365.1 kJ/mol
Entropy at 298.15 K (vibrations below 60 cm^-1 counted as 60): 429.9 J/(mol K)
Rotational constants (GHz): 3.983, 0.526, 0.524

### CP(C)/C=C\C=N\C#N, C6H9N2P

18
C6H9N2P
C -1.663 0.844 -1.721
P -0.303 0.999 -0.496
C 0.990 1.708 -1.592
C 0.261 -0.736 -0.536
C 0.465 -1.518 0.539
C 0.261 -1.077 1.904
N 0.485 -1.903 2.869
C 0.284 -1.457 4.122
N 0.137 -1.164 5.237
H -2.018 1.841 -1.979
H -1.337 0.338 -2.631
H -2.492 0.292 -1.282
H 1.938 1.757 -1.059
H 1.119 1.123 -2.503
H 0.699 2.723 -1.861
H 0.447 -1.171 -1.516
H 0.802 -2.542 0.428
H -0.076 -0.057 2.079

Frequencies (harmonic, cm-1): 23, 79, 107, 159, 184, 195, 214, 224, 228, 286, 364, 400, 550, 562, 624, 690, 727, 734, 763, 835, 894, 928, 972, 1008, 1026, 1027, 1104, 1239, 1318, 1331, 1346, 1399, 1466, 1467, 1476, 1482, 1607, 1658, 2245, 3028, 3030, 3109, 3115, 3117, 3118, 3134, 3134, 3177
Zero-point energy: 364.3 kJ/mol
Entropy at 298.15 K (vibrations below 60 cm^-1 counted as 60): 430.1 J/(mol K)
Rotational constants (GHz): 3.310, 0.519, 0.507

### Nc1cccnc1O, C5H6N2O

14
C5H6N2O
N -0.582 -0.901 -1.883
C -0.164 -0.240 -0.733
C 0.509 0.969 -0.738
C 0.941 1.522 0.469
C 0.686 0.844 1.643
N 0.034 -0.332 1.669
C -0.365 -0.835 0.526
O -1.031 -2.017 0.536
H -0.822 -0.297 -2.650
H -1.285 -1.601 -1.710
H 0.700 1.473 -1.676
H 1.467 2.464 0.486
H 1.001 1.234 2.600
H -1.089 -2.281 1.461

Frequencies (harmonic, cm-1): 173, 295, 309, 320, 435, 468, 511, 550, 583, 598, 635, 771, 779, 799, 894, 922, 970, 1076, 1085, 1144, 1188, 1273, 1312, 1357, 1384, 1505, 1519, 1638, 1653, 1671, 3182, 3195, 3217, 3568, 3676, 3797
Zero-point energy: 289.8 kJ/mol
Entropy at 298.15 K (vibrations below 60 cm^-1 counted as 60): 333.9 J/(mol K)
Rotational constants (GHz): 3.406, 2.363, 1.397

### CS[C@H](C=O)Cc1ccc(C#N)cc1, C11H11NOS

25
C11H11NOS
C 3.689 -1.221 1.065
S 2.398 -2.458 0.836
C 1.084 -1.447 0.085
C 1.632 -1.079 -1.270
O 2.091 0.008 -1.531
C 0.645 -0.252 0.924
C -0.615 0.367 0.380
C -1.859 -0.163 0.727
C -3.031 0.370 0.212
C -2.966 1.453 -0.667
C -4.174 2.011 -1.204
N -5.149 2.459 -1.638
C -1.730 1.993 -1.021
C -0.565 1.450 -0.499
H 3.874 -0.673 0.143
H 4.585 -1.774 1.337
H 3.438 -0.532 1.866
H 0.264 -2.157 -0.045
H 1.661 -1.903 -2.002
H 0.482 -0.592 1.947
H 1.444 0.487 0.935
H -1.912 -0.996 1.416
H -3.992 -0.040 0.486
H -1.688 2.832 -1.701
H 0.395 1.858 -0.782

Frequencies (harmonic, cm-1): 31, 48, 58, 91, 119, 135, 150, 174, 204, 219, 266, 308, 350, 358, 408, 441, 483, 548, 562, 649, 659, 704, 714, 737, 779, 832, 858, 868, 882, 958, 972, 980, 987, 995, 1031, 1042, 1109, 1132, 1197, 1201, 1204, 1220, 1237, 1318, 1325, 1345, 1364, 1374, 1412, 1445, 1474, 1489, 1496, 1547, 1612, 1660, 1759, 2281, 2969, 3051, 3062, 3065, 3120, 3144, 3152, 3176, 3198, 3208, 3212
Zero-point energy: 509.4 kJ/mol
Entropy at 298.15 K (vibrations below 60 cm^-1 counted as 60): 496.9 J/(mol K)
Rotational constants (GHz): 1.840, 0.262, 0.246